Computed acidities (gas phase, 298.15 K, ±2 kJ/mol)

CC(=O)OCCC1CO1:

ion formed,atom,deprotonation enthalpy (kJ/mol)
[CH2-]C(=O)OCCC1CO1,C,1536.8

CC(=O)OCCCCO:

ion formed,atom,deprotonation enthalpy (kJ/mol)
[CH2-]C(=O)OCCCCO,C,1526.7
CC(=O)OCCCC[O-],O,1549.5